One bond to hydrogen stretched or pressed, computed positions (Å) and forces (meV/Å, ±9). Atoms in the order of the SMILES, hydrogens last

| molecule | bond | relaxed length (Å) | length (Å) | force on H, away from its neighbour (meV/Å) | energy above the relaxed shape (meV) |
| --- | --- | --- | --- | --- | --- |
| NCN[C@@H](C=O)C(=O)O | O9–H17 | 0.993 | 1.289 | -2313 | 642 |
| CC(C)(C)c1ccc(C(F)F)cc1 | C4–H20 | 1.090 | 1.002 | 3740 | 151 |
| O=[N+]([O-])[C@@H](CO)OP(=O)(O)O | O10–H16 | 0.974 | 1.167 | -4336 | 541 |

# NCN[C@@H](C=O)C(=O)O

{"atoms": ["N", "C", "N", "C", "C", "O", "C", "O", "O", "H", "H", "H", "H", "H", "H", "H", "H"],
 "positions": [[1.446, 1.546, -0.543], [1.159, 0.217, -1.093], [0.612, -0.607, -0.048], [-0.81, -0.529, 0.176], [-1.328, -1.897, 0.595], [-0.659, -2.893, 0.466], [-1.286, 0.517, 1.199], [-2.316, 0.354, 1.801], [-0.546, 1.602, 1.337], [1.54, 2.238, -1.275], [2.311, 1.525, -0.018], [0.46, 0.36, -1.926], [2.051, -0.276, -1.479], [0.862, -1.582, -0.15], [-1.366, -0.282, -0.746], [-2.341, -1.914, 1.009], [0.435, 1.625, 0.501]],
 "forces": [[-301.0, -54.0, 826.0], [-255.0, -627.0, -99.0], [157.0, 108.0, -135.0], [-267.0, -83.0, 58.0], [14.0, 104.0, -90.0], [88.0, -113.0, 7.0], [912.0, 1137.0, 84.0], [-548.0, -362.0, 133.0], [2190.0, -543.0, -2218.0], [-178.0, 152.0, 98.0], [59.0, -13.0, 31.0], [19.0, 53.0, 23.0], [23.0, 136.0, 15.0], [34.0, -15.0, -12.0], [23.0, -24.0, 13.0], [2.0, 28.0, 9.0], [-1974.0, 115.0, 1253.0]]}

# CC(C)(C)c1ccc(C(F)F)cc1

{"atoms": ["C", "C", "C", "C", "C", "C", "C", "C", "C", "F", "F", "C", "C", "H", "H", "H", "H", "H", "H", "H", "H", "H", "H", "H", "H", "H", "H"],
 "positions": [[0.752, -1.37, 2.229], [0.551, -1.467, 0.719], [-0.474, -2.571, 0.438], [1.893, -1.846, 0.081], [0.059, -0.156, 0.118], [-0.173, 0.986, 0.883], [-0.622, 2.168, 0.302], [-0.845, 2.233, -1.066], [-1.369, 3.491, -1.69], [-0.923, 3.612, -2.969], [-0.937, 4.583, -1.006], [-0.623, 1.102, -1.848], [-0.176, -0.071, -1.259], [-0.177, -1.123, 2.744], [1.097, -2.332, 2.608], [1.501, -0.622, 2.488], [-0.129, -3.517, 0.857], [-0.628, -2.711, -0.631], [-1.436, -2.326, 0.889], [2.579, -1.136, 0.252], [2.254, -2.784, 0.503], [1.801, -1.976, -0.997], [-0.001, 0.971, 1.949], [-0.785, 3.043, 0.916], [-2.458, 3.541, -1.723], [-0.786, 1.145, -2.915], [-0.003, -0.933, -1.889]],
 "forces": [[-3.0, -1.0, 3.0], [-40.0, -98.0, -14.0], [-4.0, 25.0, 14.0], [-2409.0, -2495.0, -637.0], [4.0, 24.0, -5.0], [11.0, -27.0, 40.0], [-6.0, 30.0, 10.0], [-6.0, -5.0, -13.0], [-4.0, 12.0, -21.0], [-1.0, 1.0, 11.0], [-2.0, -6.0, 0.0], [2.0, 7.0, 16.0], [-8.0, 2.0, -23.0], [3.0, -1.0, -4.0], [1.0, -3.0, 0.0], [3.0, 8.0, 5.0], [3.0, 5.0, -2.0], [-2.0, -3.0, 2.0], [-15.0, -5.0, 0.0], [2553.0, 2656.0, 646.0], [-45.0, -57.0, -11.0], [-47.0, -50.0, 8.0], [-4.0, 4.0, -20.0], [6.0, -13.0, -11.0], [7.0, -7.0, 6.0], [1.0, -2.0, -6.0], [1.0, 2.0, 8.0]]}

# O=[N+]([O-])[C@@H](CO)OP(=O)(O)O

{"atoms": ["O", "N", "O", "C", "C", "O", "O", "P", "O", "O", "O", "H", "H", "H", "H", "H", "H"],
 "positions": [[-2.596, 0.563, -1.512], [-1.468, 0.769, -1.118], [-0.611, 1.398, -1.723], [-1.131, 0.147, 0.233], [-1.036, -1.36, 0.016], [-0.175, -1.703, -1.03], [-0.032, 0.792, 0.783], [1.523, 0.463, 0.58], [1.842, -0.961, 0.63], [1.926, 1.258, -0.692], [2.172, 1.307, 1.73], [-1.989, 0.391, 0.854], [-2.037, -1.701, -0.245], [-0.742, -1.808, 0.966], [0.719, -1.724, -0.658], [0.997, 1.463, -1.368], [2.485, 0.742, 2.443]],
 "forces": [[259.0, 130.0, -33.0], [-288.0, -307.0, 276.0], [205.0, 282.0, -406.0], [189.0, 56.0, 173.0], [1.0, -43.0, -72.0], [-61.0, 11.0, -2.0], [-356.0, -55.0, 27.0], [262.0, 367.0, -655.0], [-57.0, -160.0, 81.0], [-3287.0, 724.0, -2438.0], [-3.0, -23.0, 143.0], [-24.0, 5.0, -20.0], [-2.0, -5.0, 4.0], [4.0, 16.0, 18.0], [51.0, 22.0, 24.0], [3114.0, -1034.0, 2892.0], [-7.0, 15.0, -13.0]]}